Computed conformers (gas phase, atoms numbered as in the SMILES, hydrogens last, machine-learned potential, ±0.1 kcal/mol)

ON[C@@]12CCCCC[C@@]13CCCC[C@]3(Cl)[C@@H](N[C@H]1CS1)O2

conformer: shape | energy above the lowest (kcal/mol)
- 1: H22-O1-N2-C3 48°; O1-N2-C3-C4 68°; C14-C16-N17-C18 -174°; C16-N17-C18-C19 -163°; C8 on C9 axial; C3 on C9 equatorial; Cl15 on C14 axial; C16 on C14 equatorial; hydrogen bond O1-H···O21 2.14 Å | 0.00
- 2: H22-O1-N2-C3 -125°; O1-N2-C3-C4 61°; C14-C16-N17-C18 -170°; C16-N17-C18-C19 -167°; C8 on C9 axial; C3 on C9 equatorial; Cl15 on C14 axial; C16 on C14 equatorial | 2.24
- 3: H22-O1-N2-C3 -126°; O1-N2-C3-C4 62°; C14-C16-N17-C18 -167°; C16-N17-C18-C19 -27°; C8 on C9 axial; C3 on C9 equatorial; Cl15 on C14 axial; C16 on C14 equatorial | 2.67
- 4: H22-O1-N2-C3 -125°; O1-N2-C3-C4 62°; C14-C16-N17-C18 -174°; C16-N17-C18-C19 85°; C8 on C9 axial; C3 on C9 equatorial; Cl15 on C14 axial; C16 on C14 equatorial | 3.13

ON[C@@]12CCCCC[C@@H]1CC[C@@H]1CC[C@H](Cl)C[C@H]12

- 1: H19-O1-N2-C3 122°; O1-N2-C3-C4 -67°; N2 on C3 axial; C4 on C3 equatorial; C8 on C9 axial; C13 on C12 equatorial; C17 on C18 equatorial; C11 on C12 equatorial; Cl16 on C15 axial; C3 on C18 equatorial | 0.00
- 2: H19-O1-N2-C3 133°; O1-N2-C3-C4 47°; N2 on C3 axial; C4 on C3 equatorial; C8 on C9 axial; C13 on C12 equatorial; C17 on C18 equatorial; C11 on C12 equatorial; Cl16 on C15 axial; C3 on C18 equatorial | 1.39
- 3: H19-O1-N2-C3 123°; O1-N2-C3-C4 -67°; N2 on C3 axial; C4 on C3 equatorial; C8 on C9 axial; C13 on C12 equatorial; C17 on C18 equatorial; C11 on C12 equatorial; Cl16 on C15 axial; C3 on C18 equatorial | 2.32
- 4: H19-O1-N2-C3 128°; O1-N2-C3-C4 166°; N2 on C3 axial; C4 on C3 equatorial; C8 on C9 axial; C13 on C12 equatorial; C17 on C18 equatorial; C11 on C12 equatorial; Cl16 on C15 axial; C3 on C18 equatorial | 3.36
- 5: H19-O1-N2-C3 128°; O1-N2-C3-C4 167°; N2 on C3 axial; C4 on C3 equatorial; C8 on C9 axial; C13 on C12 equatorial; C17 on C18 equatorial; C11 on C12 equatorial; Cl16 on C15 axial; C3 on C18 equatorial | 4.26

ON[C@@]12CCCCC[C@H]1CC[C@@H]1CC[C@@H](Cl)C[C@@H]12

- 1: H19-O1-N2-C3 126°; O1-N2-C3-C4 48° | 0.00
- 2: H19-O1-N2-C3 -122°; O1-N2-C3-C4 62° | 0.91
- 3: H19-O1-N2-C3 -119°; O1-N2-C3-C4 64° | 1.27
- 4: H19-O1-N2-C3 130°; O1-N2-C3-C4 47° | 1.43

ON[C@@]12CCCCC[C@H]1CC[C@@H]1CC[C@H](Cl)C[C@@H]12

- 1: H19-O1-N2-C3 -125°; O1-N2-C3-C4 68°; N2 on C3 axial; C4 on C3 equatorial; C8 on C9 equatorial; C13 on C12 equatorial; C17 on C18 axial; C11 on C12 axial; Cl16 on C15 equatorial; C3 on C18 equatorial | 0.00
- 2: H19-O1-N2-C3 -123°; O1-N2-C3-C4 -52°; N2 on C3 axial; C4 on C3 equatorial; C8 on C9 equatorial; C13 on C12 equatorial; C17 on C18 axial; C11 on C12 axial; Cl16 on C15 equatorial; C3 on C18 equatorial | 1.08
- 3: H19-O1-N2-C3 -125°; O1-N2-C3-C4 70°; N2 on C3 axial; C4 on C3 equatorial; C8 on C9 equatorial; C13 on C12 equatorial; C17 on C18 axial; C11 on C12 axial; Cl16 on C15 equatorial; C3 on C18 equatorial | 7.47
- 4: H19-O1-N2-C3 126°; O1-N2-C3-C4 48° | 9.06

ON[C@@]12CCCN[C@H]1CCC2

- 1: H12-O1-N2-C3 126°; O1-N2-C3-C4 49°; N2 on C3 axial; C11 on C3 equatorial; C9 on C8 equatorial | 0.00
- 2: H12-O1-N2-C3 -124°; O1-N2-C3-C4 69°; N2 on C3 axial; C11 on C3 equatorial; C9 on C8 equatorial | 2.19
- 3: H12-O1-N2-C3 -126°; O1-N2-C3-C4 80°; N2 on C3 axial; C11 on C3 equatorial; C9 on C8 equatorial | 3.60
- 4: H12-O1-N2-C3 127°; O1-N2-C3-C4 157°; N2 on C3 axial; C11 on C3 equatorial; C9 on C8 equatorial | 3.89
- 5: H12-O1-N2-C3 116°; O1-N2-C3-C4 178°; N2 on C3 axial; C11 on C3 equatorial; C9 on C8 equatorial | 5.50

ON[C@@]12CCNC[C@@]13CCO[C@@H]3CC[C@H]2[C@H](O)c1nnon1

- 1: H23-O1-N2-C3 -117°; O1-N2-C3-C4 43°; C14-C15-C16-O17 -158°; C15-C16-O17-H43 -160°; C15-C16-C18-N19 -46°; N2 on C3 equatorial; C15 on C3 axial; C9 on C8 axial; C12 on C8 equatorial; N2 on C3 axial; C4 on C3 equatorial; C7 on C8 axial; C9 on C8 equatorial; O11 on C12 equatorial; C16 on C15 equatorial; hydrogen bond O17-H···N22 2.23 Å | 0.00
- 2: H23-O1-N2-C3 -98°; O1-N2-C3-C4 -174°; C14-C15-C16-O17 44°; C15-C16-O17-H43 166°; C15-C16-C18-N19 69°; hydrogen bond O1-H···O17 1.99 Å | 1.41
- 3: H23-O1-N2-C3 124°; O1-N2-C3-C4 -52°; C14-C15-C16-O17 55°; C15-C16-O17-H43 56°; C15-C16-C18-N19 -62° | 1.54
- 4: H23-O1-N2-C3 101°; O1-N2-C3-C4 43°; C14-C15-C16-O17 47°; C15-C16-O17-H43 -140°; C15-C16-C18-N19 -56°; hydrogen bond O1-H···O17 1.92 Å; hydrogen bond O17-H···N22 2.18 Å | 2.58
- 5: H23-O1-N2-C3 129°; O1-N2-C3-C4 170°; C14-C15-C16-O17 -53°; C15-C16-O17-H43 -58°; C15-C16-C18-N19 69° | 2.95